**Computed geometry (gas phase, Å, at the energy minimum)**

Oc1cc2ccc(-c3ccccc3)cc2o1, C14H10O2

26
Oc1cc2ccc(-c3ccccc3)cc2o1
O -4.506 0.254 3.211
C -3.693 0.243 2.154
C -3.959 0.368 0.836
C -2.672 0.284 0.190
C -2.208 0.329 -1.124
C -0.845 0.198 -1.352
C 0.078 0.023 -0.307
C 1.521 -0.117 -0.601
C 2.482 0.473 0.225
C 3.837 0.338 -0.050
C 4.257 -0.388 -1.159
C 3.311 -0.978 -1.989
C 1.956 -0.844 -1.712
C -0.377 -0.020 1.014
C -1.734 0.113 1.211
O -2.370 0.086 2.433
H -3.980 0.094 4.000
H -4.929 0.498 0.395
H -2.890 0.471 -1.950
H -0.473 0.255 -2.366
H 2.163 1.061 1.076
H 4.564 0.809 0.597
H 5.311 -0.493 -1.374
H 3.627 -1.552 -2.849
H 1.227 -1.327 -2.349
H 0.300 -0.176 1.841

Rotational constants (GHz): 1.833, 0.248, 0.224

c1cc2c(cn1)CCC[C@H]1CCC[C@H]21, C13H17N

31
c1cc2c(cn1)CCC[C@H]1CCC[C@H]21
C 1.739 -2.724 -1.554
C 1.367 -2.050 -0.396
C 0.338 -1.114 -0.438
C -0.293 -0.910 -1.674
C 0.162 -1.642 -2.767
N 1.157 -2.533 -2.737
C -1.424 0.063 -1.856
C -1.043 1.528 -1.622
C -0.939 1.922 -0.154
C 0.125 1.188 0.651
C 0.200 1.696 2.113
C 0.164 0.447 3.010
C 0.612 -0.680 2.086
C -0.092 -0.338 0.776
H 2.540 -3.452 -1.527
H 1.884 -2.267 0.527
H -0.312 -1.499 -3.732
H -2.252 -0.198 -1.188
H -1.801 -0.049 -2.873
H -0.097 1.736 -2.130
H -1.797 2.161 -2.093
H -1.909 1.759 0.330
H -0.741 2.995 -0.090
H 1.094 1.339 0.166
H -0.629 2.370 2.332
H 1.118 2.262 2.270
H -0.856 0.254 3.346
H 0.786 0.545 3.897
H 0.370 -1.675 2.460
H 1.695 -0.627 1.943
H -1.167 -0.506 0.922

Rotational constants (GHz): 1.159, 0.589, 0.418

CC(=O)N[C@H]1CN(C2CC2)CCO1, C9H16N2O2

29
CC(=O)N[C@H]1CN(C2CC2)CCO1
C -2.819 0.859 2.611
C -2.650 1.155 1.141
O -3.470 1.797 0.514
N -1.504 0.672 0.577
C -1.195 0.857 -0.814
C 0.311 0.960 -0.980
N 0.913 -0.307 -0.581
C 2.345 -0.238 -0.605
C 3.093 -1.152 0.313
C 3.026 0.327 0.601
C 0.413 -1.361 -1.460
C -1.096 -1.435 -1.345
O -1.701 -0.186 -1.632
H -2.059 0.185 3.002
H -2.780 1.798 3.159
H -3.803 0.424 2.764
H -0.851 0.146 1.130
H -1.705 1.754 -1.151
H 0.704 1.756 -0.348
H 0.533 1.199 -2.030
H 2.796 -0.028 -1.575
H 4.030 -1.564 -0.027
H 2.494 -1.799 0.935
H 2.385 0.641 1.411
H 3.917 0.917 0.456
H 0.693 -1.162 -2.506
H 0.858 -2.310 -1.160
H -1.373 -1.765 -0.339
H -1.504 -2.140 -2.065

Rotational constants (GHz): 1.336, 0.483, 0.412